# Calculated reaction enthalpies from bond strengths (isolated molecules, 298.15 K, bond dissociation enthalpies in kJ/mol, ±3 kJ/mol)

c1ccc(Oc2ccc[nH]2)cc1 + Cl (hydrogen chloride) → Clc1ccccc1Oc1ccc[nH]1 + [H][H] (hydrogen): ΔH 69.9 kJ/mol
  broken: C-H in c1ccc(Oc2ccc[nH]2)cc1 480.3, Cl-H in Cl (hydrogen chloride) 431.1
  formed: C-Cl in Clc1ccccc1Oc1ccc[nH]1 406.1, H-H in [H][H] (hydrogen) 435.4

Brc1cc2cccc(-c3ccccc3)c2[nH]1 + Cl (hydrogen chloride) → Clc1ccc(-c2ccccc2)c2[nH]c(Br)cc12 + [H][H] (hydrogen): ΔH 59.3 kJ/mol
  broken: C-H in Brc1cc2cccc(-c3ccccc3)c2[nH]1 475.1, Cl-H in Cl (hydrogen chloride) 431.1
  formed: C-Cl in Clc1ccc(-c2ccccc2)c2[nH]c(Br)cc12 411.5, H-H in [H][H] (hydrogen) 435.4

C#Cc1cc2cccc(-c3ccccc3)c2[nH]1 + OO (hydrogen peroxide) → Oc1cc2cccc(-c3ccccc3)c2[nH]1 + C#CO (hydroxyacetylene): ΔH -177.9 kJ/mol
  broken: C-C in C#Cc1cc2cccc(-c3ccccc3)c2[nH]1 614.8, O-O in OO (hydrogen peroxide) 209.5
  formed: C-O in Oc1cc2cccc(-c3ccccc3)c2[nH]1 489.9, C-O in C#CO (hydroxyacetylene) 512.3

C#Cc1cc2cccc(Br)c2[nH]1 + CCl (chloromethane) → Cc1cc2cccc(Br)c2[nH]1 + C#CCl (chloroacetylene): ΔH 37.7 kJ/mol
  broken: C-C in C#Cc1cc2cccc(Br)c2[nH]1 614.9, C-Cl in CCl (chloromethane) 349.7
  formed: C-C in Cc1cc2cccc(Br)c2[nH]1 468.3, C-Cl in C#CCl (chloroacetylene) 458.6